Calculated positions (pm), relaxed molecules. Atoms in the order of the SMILES, hydrogens last

{"atoms": ["C", "P", "C", "C", "C", "O", "C", "C", "Cl", "H", "H", "H", "H", "H", "H", "H", "H", "H", "H"],
 "positions": [[49.8, 28.9, 249.8], [14.3, 87.9, 79.8], [-169.2, 85.4, 85.6], [51.6, -59.2, -21.4], [-0.9, -171.1, 22.6], [-49.6, -264.9, 71.3], [124.0, -46.3, -152.9], [46.1, 33.9, -255.5], [-106.7, -47.5, -299.5], [-1.3, -64.6, 273.2], [157.1, 15.0, 261.9], [16.8, 105.2, 320.3], [-208.6, 101.4, -14.7], [-204.0, 166.3, 149.9], [-207.6, -9.2, 124.0], [147.1, -144.7, -193.6], [218.9, 5.5, -136.7], [102.8, 45.7, -347.4], [19.5, 131.9, -216.6]]}

Bonds of each atom but hydrogen, with their lengths:
C1: P2 183.4, H10 109.1, H11 108.9, H12 109.0
P2: C1 183.4, C3 183.6, C4 182.4
C3: P2 183.6, H13 108.9, H14 109.0, H15 109.1
C4: P2 182.4, C5 131.2, C7 150.7
C5: C4 131.2, O6 116.4
O6: C5 116.4
C7: C4 150.7, C8 151.7, H16 109.0, H17 109.3
C8: C7 151.7, Cl9 178.6, H18 108.6, H19 108.7
Cl9: C8 178.6

Double bonds: C4=C5, C5=O6

SMILES: CP(C)C(=C=O)CCCl

{"atoms": ["O", "C", "C", "C", "C", "C", "O", "C", "O", "H", "H", "H", "H", "H", "H", "H", "H", "H", "H", "H", "H"],
 "positions": [[-54.2, 112.6, 302.3], [56.0, 187.3, 254.7], [53.7, 202.4, 102.8], [69.0, 69.2, 36.6], [-30.5, 2.1, -21.7], [-14.8, -132.8, -83.6], [-112.2, -218.6, -26.6], [-34.3, -126.3, -233.9], [-28.5, -260.5, -281.0], [-57.8, 30.4, 252.5], [48.9, 284.9, 302.1], [150.5, 141.4, 285.9], [135.0, 269.0, 73.1], [-40.6, 248.6, 73.7], [166.9, 22.5, 42.6], [-129.9, 45.5, -26.8], [85.9, -171.2, -63.7], [-115.6, -296.5, -83.1], [-131.8, -81.7, -255.5], [44.3, -65.2, -278.8], [-59.7, -263.2, -371.4]]}

Bonds of each atom but hydrogen, with their lengths:
O1: C2 141.4, H10 96.2
C2: O1 141.4, C3 152.7, H11 108.7, H12 109.6
C3: C2 152.7, C4 149.5, H13 109.2, H14 109.0
C4: C3 149.5, C5 133.4, H15 108.6
C5: C4 133.4, C6 149.3, H16 108.6
C6: C5 149.3, O7 141.8, C8 151.7, H17 109.6
O7: C6 141.8, H18 96.3
C8: C6 151.7, O9 142.3, H19 109.4, H20 109.2
O9: C8 142.3, H21 95.7

Double bond: C4=C5

SMILES: OCC/C=C/[C@@H](O)CO